## Reaction energies (calculated, isolated molecules, 298.15 K, from a machine-learned potential, ±3 kJ/mol)

reaction                                                                                                  type                                             reaction enthalpy (kJ/mol)  ΔG (kJ/mol)
COc1cccc(Cc2ccccc2)c1S + nitric acid, O[N+](=O)[O-] -> COc1cccc(Cc2cccc([N+](=O)[O-])c2)c1S + water, O    nitration of the aromatic ring with nitric acid  -130.7                      -122.5
COc1cccc(Cc2ccccc2)c1S + chlorine, ClCl -> COc1cc(Cl)cc(Cc2ccccc2)c1S + hydrogen chloride, Cl             chlorination of the aromatic ring                -123.5                      -121.1
COc1cccc(Cc2ccccc2)c1S + chlorine, ClCl -> Sc1c(Cc2ccccc2)cccc1OCCl + hydrogen chloride, Cl               chlorination of a saturated carbon               -120.7                      -116.6
COc1cccc(Cc2ccccc2)c1S + nitric acid, O[N+](=O)[O-] -> COc1c([N+](=O)[O-])ccc(Cc2ccccc2)c1S + water, O    nitration of the aromatic ring with nitric acid  -101.2                      -94.4
COc1cccc(OC(C)=O)c1O + chlorine, ClCl -> COc1ccc(Cl)c(OC(C)=O)c1O + hydrogen chloride, Cl                 chlorination of the aromatic ring                -115.3                      -113.0
COc1cccc(OC(C)=O)c1O + nitric acid, O[N+](=O)[O-] -> COc1ccc([N+](=O)[O-])c(OC(C)=O)c1O + water, O        nitration of the aromatic ring with nitric acid  -111.5                      -104.1
COc1cccc(OC(C)=O)c1O + chlorine, ClCl -> CC(=O)Oc1cccc(OCCl)c1O + hydrogen chloride, Cl                   chlorination of a saturated carbon               -122.3                      -118.4
COc1cccc(OC(C)=O)c1O + methane, C -> ethane, CC + COc1cccc(OC=O)c1O                                       exchange of groups with methane                  43.0                        41.9
COc1cccc(S(C)(=O)=O)c1F + chlorine, ClCl -> COc1cccc(S(=O)(=O)CCl)c1F + hydrogen chloride, Cl             chlorination of a saturated carbon               -96.6                       -93.2
COc1cccc(S(C)(=O)=O)c1F + nitric acid, O[N+](=O)[O-] -> COc1c([N+](=O)[O-])ccc(S(C)(=O)=O)c1F + water, O  nitration of the aromatic ring with nitric acid  -85.4                       -81.6
COc1cccc(S(C)(=O)=O)c1F + chlorine, ClCl -> CS(=O)(=O)c1cccc(OCCl)c1F + hydrogen chloride, Cl             chlorination of a saturated carbon               -122.9                      -119.1
COc1cccc(S(C)(=O)=O)c1F + nitric acid, O[N+](=O)[O-] -> COc1ccc([N+](=O)[O-])c(S(C)(=O)=O)c1F + water, O  nitration of the aromatic ring with nitric acid  -82.5                       -75.4
COc1cccc([N+](=O)[O-])c1O + 3 hydrogen, [H][H] -> COc1cccc(N)c1O + 2 water, O                             reduction of the nitro group with hydrogen       -462.0                      -450.6
COc1cccc([N+](=O)[O-])c1O + chlorine, ClCl -> COc1ccc(Cl)c([N+](=O)[O-])c1O + hydrogen chloride, Cl       chlorination of the aromatic ring                -84.2                       -85.9
COc1cccc([N+](=O)[O-])c1O + chlorine, ClCl -> COc1c(Cl)ccc([N+](=O)[O-])c1O + hydrogen chloride, Cl       chlorination of the aromatic ring                -109.9                      -109.8
COc1cccc([N+](=O)[O-])c1O + chlorine, ClCl -> O=[N+]([O-])c1cccc(OCCl)c1O + hydrogen chloride, Cl         chlorination of a saturated carbon               -126.4                      -124.2